**Enthalpies of homolysis, computed (isolated molecules, 298.15 K, some bonds left out, ±0.5 kcal/mol)**

C=CC(O)C(=O)OCC(C)C:

bond: radicals formed, enthalpy of homolysis (kcal/mol)
C-C: [CH]=C + CC(C)COC(=O)[CH]O, 86.2
C-O: C=C[CH]C(=O)OCC(C)C + [OH], 77.7
C-C: C=C[CH]O + CC(C)CO[C]=O, 74.6
C-O: C=CC(O)C([O])=O + [CH2]C(C)C, 93.9
C-C: [CH2]OC(=O)C(O)C=C + C[CH]C, 89.6
C-C: C=CC(O)C(=O)OC[CH]C + [CH3], 90.2
C-H: [CH]=CC(O)C(=O)OCC(C)C + [H], 112.0
C-H: C=[C]C(O)C(=O)OCC(C)C + [H], 110.4
C-H: C=C[C](O)C(=O)OCC(C)C + [H], 73.0
O-H: C=CC([O])C(=O)OCC(C)C + [H], 111.2
C-H: C=CC(O)C(=O)O[CH]C(C)C + [H], 99.2
C-H: C=CC(O)C(=O)OC[C](C)C + [H], 96.9
C-H: [CH2]C(C)COC(=O)C(O)C=C + [H], 102.1

C=CCC(CN)C(=C)C:

C-C: [CH]=C + [CH2]C(CN)C(=C)C, 101.2
C-C: [CH2]C=C + C=C(C)[CH]CN, 62.5
C-C: C=CC[CH]C(=C)C + [CH2]N, 69.5
C-N: [CH2]C(CC=C)C(=C)C + [NH2], 86.5
C-C: C=CC[CH]CN + C=[C]C, 97.9
C-C: C=[C]C(CN)CC=C + [CH3], 99.2
C-H: [CH]=CCC(CN)C(=C)C + [H], 111.1
C-H: C=[C]CC(CN)C(=C)C + [H], 108.1
C-H: C=C[CH]C(CN)C(=C)C + [H], 86.3
C-H: C=CC[C](CN)C(=C)C + [H], 87.3
C-H: C=CCC([CH]N)C(=C)C + [H], 91.1
N-H: C=CCC(C[NH])C(=C)C + [H], 100.3
C-H: [CH]=C(C)C(CN)CC=C + [H], 111.9
C-H: [CH2]C(=C)C(CN)CC=C + [H], 88.7

CS(=O)(=O)CN=CCCl:

C-S: [CH3] + O=[S](=O)CN=CCCl, 73.1
C-S: C[S](=O)=O + [CH2]N=CCCl, 58.9
C-N: [CH2]S(C)(=O)=O + [N]=CCCl, 78.6
C-C: [CH]=NCS(C)(=O)=O + [CH2]Cl, 89.8
C-Cl: [CH2]C=NCS(C)(=O)=O + [Cl], 71.2
C-H: [CH2]S(=O)(=O)CN=CCCl + [H], 104.7
C-H: CS(=O)(=O)[CH]N=CCCl + [H], 92.6
C-H: CS(=O)(=O)CN=[C]CCl + [H], 98.9
C-H: CS(=O)(=O)CN=C[CH]Cl + [H], 86.6

CC(=O)Nc1cc2ccc(CN)cc2o1:

C-C: [CH3] + NCc1ccc2cc(N[C]=O)oc2c1, 89.5
C-N: C[C]=O + [NH]c1cc2ccc(CN)cc2o1, 71.5
C-N: CC([NH])=O + NCc1ccc2c[c]oc2c1, 118.4
C-C: CC(=O)Nc1cc2cc[c]cc2o1 + [CH2]N, 95.7
C-N: [CH2]c1ccc2cc(NC(C)=O)oc2c1 + [NH2], 72.2
C-H: [CH2]C(=O)Nc1cc2ccc(CN)cc2o1 + [H], 97.5
N-H: CC(=O)[N]c1cc2ccc(CN)cc2o1 + [H], 85.8
C-H: CC(=O)Nc1[c]c2ccc(CN)cc2o1 + [H], 121.6
C-H: CC(=O)Nc1cc2[c]cc(CN)cc2o1 + [H], 113.5
C-H: CC(=O)Nc1cc2c[c]c(CN)cc2o1 + [H], 113.0
C-H: CC(=O)Nc1cc2ccc([CH]N)cc2o1 + [H], 79.9
N-H: CC(=O)Nc1cc2ccc(C[NH])cc2o1 + [H], 99.8
C-H: CC(=O)Nc1cc2ccc(CN)[c]c2o1 + [H], 114.8

O=P(O)(O)OCc1ccco1:

O-P: O=[P](O)OCc1ccco1 + [OH], 123.3
O-P: O=[P](O)O + [O]Cc1ccco1, 113.5
C-O: [O]P(=O)(O)O + [CH2]c1ccco1, 76.5
C-C: [CH2]OP(=O)(O)O + [c]1ccco1, 111.4
O-H: [O]P(=O)(O)OCc1ccco1 + [H], 115.6
C-H: O=P(O)(O)O[CH]c1ccco1 + [H], 86.6
C-H: O=P(O)(O)OCc1[c]cco1 + [H], 120.5
C-H: O=P(O)(O)OCc1c[c]co1 + [H], 120.4
C-H: O=P(O)(O)OCc1cc[c]o1 + [H], 120.2

O=C(O)CCS(=O)(=O)O:

C-O: O=[C]CCS(=O)(=O)O + [OH], 112.7
C-C: O=[C]O + [CH2]CS(=O)(=O)O, 95.6
C-C: [CH2]C(=O)O + [CH2]S(=O)(=O)O, 92.0
C-S: [CH2]CC(=O)O + O=[S](=O)O, 81.5
O-S: O=C(O)CC[S](=O)=O + [OH], 92.8
O-H: [O]C(=O)CCS(=O)(=O)O + [H], 113.8
C-H: O=C(O)[CH]CS(=O)(=O)O + [H], 95.5
C-H: O=C(O)C[CH]S(=O)(=O)O + [H], 100.9
O-H: [O]S(=O)(=O)CCC(=O)O + [H], 111.5

CC(=O)N1CC(CN)CC1=O:

C-C: [CH3] + NCC1CC(=O)N([C]=O)C1, 90.7
C-N: C[C]=O + NCC1C[N]C(=O)C1, 99.7
C-C: CC(=O)N1C[CH]CC1=O + [CH2]N, 81.1
C-N: [CH2]C1CC(=O)N(C(C)=O)C1 + [NH2], 86.8
C-H: [CH2]C(=O)N1CC(CN)CC1=O + [H], 97.8
C-H: CC(=O)N1[CH]C(CN)CC1=O + [H], 95.0
C-H: CC(=O)N1C[C](CN)CC1=O + [H], 97.2
C-H: CC(=O)N1CC([CH]N)CC1=O + [H], 92.3
N-H: CC(=O)N1CC(C[NH])CC1=O + [H], 99.7
C-H: CC(=O)N1CC(CN)[CH]C1=O + [H], 94.5